## Isomers (calculated, isolated molecules, 298.15 K)

### C5H10NO3P (±0.5 kcal/mol)

| isomer | relative enthalpy (kcal/mol) |
| --- | --- |
| COP(OC)OCCC#N | 0.0 |
| CP(C)N(C(=O)O)[C@H]1CO1 | 22.3 |
| CP(C)/C(CC(=O)O)=N/O | 39.3 |

### C14H21N3O3 (±0.9 kcal/mol)

| isomer | relative enthalpy (kcal/mol) |
| --- | --- |
| COC(=O)NC[C@H](C[C@@H]1NCCCO1)c1ccccn1 | 0.0 |
| COC(=O)[C@H]1CCC[C@@H](/N=C/[C@H]2CNCC[C@H]2C#N)O1 | 20.8 |
| COc1ncc([C@H](O)[C@@]23CCCC[C@]2(N)CN3)cc1O | 23.3 |
| CN(C)c1nc(/C=N\O)ccc1OC[C@H]1CCCOC1 | 61.7 |
| O[C@H](CO[C@@H]1C[C@H](Nc2ccnnc2)C1)[C@H]1CCOC1 | 67.7 |
| CNc1cc([N+](=O)[O-])c(C=O)cc1C(C)(C)CN(C)C | 81.9 |

### C16H22FNO3S (±0.3 kcal/mol)

| isomer | relative enthalpy (kcal/mol) |
| --- | --- |
| O=S(=O)(Nc1ccccc1F)[C@H]1CCC[C@@H]2CCCC[C@H]2O1 | 0.0 |
| O=S(=O)(Nc1ccccc1F)[C@H]1CCC[C@H]2CCCC[C@H]2O1 | 0.7 |
| O=S(=O)(Nc1ccccc1F)[C@H]1CCC[C@@H]2CCCC[C@@H]2O1 | 1.3 |
| O=S(=O)(Nc1ccccc1F)[C@H]1CCC[C@H]2CCCC[C@@H]2O1 | 2.7 |

### C5H13NO2 (±0.4 kcal/mol)

| isomer | relative enthalpy (kcal/mol) |
| --- | --- |
| CC[C@](N)(O)CCO | 0.0 |
| CCC(O)(O)N(C)C | 4.8 |
| CO[C@H](CN)CCO | 19.2 |
| COC(CCN)OC | 24.2 |

### C7H9F3N2O2 (±0.6 kcal/mol)

| isomer | relative enthalpy (kcal/mol) |
| --- | --- |
| CN(CCC#N)C(=O)COC(F)(F)F | 0.0 |
| CC(=O)CC[C@](N)(C#N)OC(F)(F)F | 0.8 |
| COC[C@H](C#N)C(=O)NCC(F)(F)F | 2.5 |
| C#CC[C@H](N)C(=O)NCOC(F)(F)F | 22.8 |

### C16H18O5S (±0.3 kcal/mol)

| isomer | relative enthalpy (kcal/mol) |
| --- | --- |
| C#C[C@H]1CC[C@@H](C(=O)Oc2ccccc2O)C[C@H]1S(C)(=O)=O | 0.0 |
| C#C[C@H]1CC[C@@H](C(=O)Oc2ccccc2O)C[C@@H]1S(C)(=O)=O | 0.2 |
| C#C[C@H]1CC[C@H](C(=O)Oc2ccccc2O)C[C@H]1S(C)(=O)=O | 1.4 |
| C#C[C@H]1CC[C@H](C(=O)Oc2ccccc2O)C[C@@H]1S(C)(=O)=O | 1.6 |

### C8H12 (±0.4 kcal/mol)

| isomer | relative enthalpy (kcal/mol) |
| --- | --- |
| CC(C)C1C=CC=C1 | 0.0 |
| C#CC/C=C/CCC | 33.1 |

### C14H17N7O (±0.3 kcal/mol)

| isomer | relative enthalpy (kcal/mol) |
| --- | --- |
| NC(=O)/C(=N/c1nn[nH]n1)[C@H]1CCCNCc2ccccc21 | 0.0 |
| NC(=O)/C(=N\c1nn[nH]n1)[C@H]1CCCNCc2ccccc21 | 5.7 |